Computed geometry (isolated molecules, Å, at the energy minimum)

**C[C@@H](C[C@@H](C#N)n1cccc1)c1sncc1C=O, C13H13N3OS**

31
C[C@@H](C[C@@H](C#N)n1cccc1)c1sncc1C=O
O 1.295 2.133 -0.774
C -0.835 0.849 0.975
H 1.752 1.036 3.066
C 0.482 1.178 1.256
C 0.782 0.880 2.613
C 1.718 -2.205 1.182
H 3.562 -1.434 0.167
N -0.189 0.391 3.354
C -1.671 0.947 -0.271
C 2.495 -1.575 0.171
H 2.492 1.841 0.816
S -1.527 0.251 2.407
C 1.491 1.753 0.363
H 1.820 -0.688 -1.761
H 2.073 -2.627 2.106
C 1.636 -1.188 -0.827
H -2.607 2.462 -1.494
C -0.836 -1.300 -1.221
N -0.748 -2.542 -3.538
C -0.780 -2.014 -2.510
H -0.996 2.899 -0.906
C -1.930 2.409 -0.642
N 0.367 -1.555 -0.458
H -2.384 2.940 0.193
H -1.818 0.275 -2.288
H -0.486 -2.551 1.226
H -1.665 -1.725 -0.652
C 0.413 -2.183 0.762
C -1.096 0.192 -1.474
H -2.636 0.485 -0.034
H -0.174 0.667 -1.806

Rotational constants (GHz): 0.533, 0.380, 0.326

**C[C@@H](C[C@H](C#N)n1cccc1)c1sncc1C=O, C13H13N3OS**

31
C[C@@H](C[C@H](C#N)n1cccc1)c1sncc1C=O
H 1.009 -0.826 2.244
H 1.095 -3.006 0.116
H -2.488 2.899 -0.855
C -0.593 -0.934 0.891
H 2.836 -0.562 0.677
H -1.290 1.966 -3.115
C -2.694 -0.752 -0.032
H -1.672 -1.470 -2.371
H 1.748 -0.695 -0.700
H 0.558 -3.221 1.790
C 0.335 1.459 -1.751
S -1.661 -0.441 2.115
C 0.861 -1.155 1.210
C -0.895 1.950 -2.114
N 0.480 1.632 -0.398
N -3.023 -0.405 1.193
O 0.230 -1.898 -1.884
H -0.732 2.464 1.152
C 1.823 -0.352 0.331
C -1.332 -1.080 -0.274
N 1.586 2.023 2.821
H 1.108 0.992 -2.336
C 1.209 -2.643 1.135
H 2.240 -2.800 1.450
C -1.518 2.440 -0.936
C -0.885 -1.509 -1.600
H 2.529 1.613 -0.130
H -3.466 -0.777 -0.791
C 1.604 1.680 1.718
C 1.646 1.174 0.339
C -0.648 2.233 0.105

Rotational constants (GHz): 0.462, 0.436, 0.395